Conformers of COC(=O)CNS(=O)(=O)CO (computed, gas phase, atoms numbered as in the SMILES, hydrogens last, from a machine-learned potential, ±0.4 kJ/mol)

conformer: shape | ΔE (kJ/mol)
- 1: C1-O2-C3-O4 -1°; O2-C3-C5-N6 178°; C3-C5-N6-S7 91°; C5-N6-S7-O8 36°; N6-S7-C10-O11 -51°; hydrogen bond O11-H···O4 1.92 Å | 0.0
- 2: C1-O2-C3-O4 0°; O2-C3-C5-N6 172°; C3-C5-N6-S7 163°; C5-N6-S7-O8 175°; N6-S7-C10-O11 -64° | 10.4
- 3: C1-O2-C3-O4 5°; O2-C3-C5-N6 25°; C3-C5-N6-S7 69°; C5-N6-S7-O8 -14°; N6-S7-C10-O11 -68° | 14.4
- 4: C1-O2-C3-O4 -1°; O2-C3-C5-N6 -26°; C3-C5-N6-S7 -174°; C5-N6-S7-O8 178°; N6-S7-C10-O11 -63° | 17.8